**Isomers of C6H7N5O4, computed (gas phase, 298.15 K, ±1 kJ/mol)**

isomer	relative enthalpy (kJ/mol)
N[C@](O)(/C=N/O)c1cc([N+](=O)[O-])cnn1	0
N[C@](O)(/C=N\O)c1cc([N+](=O)[O-])cnn1	11